Computed electron affinities of radicals (isolated molecules, 298.15 K, ±0.5 kcal/mol)

{"radical": "C=CN([NH])c1cnoc1", "anion": "C=CN([NH-])c1cnoc1", "electron_affinity_kcal_per_mol": 27.0}
{"radical": "C=CN([NH])c1nnon1", "anion": "C=CN([NH-])c1nnon1", "electron_affinity_kcal_per_mol": 37.0}
{"radical": "C=CN([O])c1nnns1", "anion": "C=CN([O-])c1nnns1", "electron_affinity_kcal_per_mol": 58.7}
{"radical": "C=CN1CCCC1[N]C", "anion": "C=CN1CCCC1[N-]C", "electron_affinity_kcal_per_mol": 29.1}